**Electron affinities of radicals (computed, gas phase, 298.15 K, machine-learned potential, ±0.5 kcal/mol)**

{"radical": "N#C[C]1SC1C=NO", "anion": "N#C[C-]1SC1C=NO", "electron_affinity_kcal_per_mol": 53.7}
{"radical": "COC=CCO[O]", "anion": "COC=CCO[O-]", "electron_affinity_kcal_per_mol": 30.5}
{"radical": "O=C[CH]CCCCBr", "anion": "O=C[CH-]CCCCBr", "electron_affinity_kcal_per_mol": 46.5}
{"radical": "[C]#CC(C)(C)C[N+](=O)[O-]", "anion": "[C-]#CC(C)(C)C[N+](=O)[O-]", "electron_affinity_kcal_per_mol": 79.9}
{"radical": "C=C[N]C(=O)NC#CC", "anion": "C=C[N-]C(=O)NC#CC", "electron_affinity_kcal_per_mol": 59.0}
{"radical": "C=CNC(=O)[N]C#CC", "anion": "C=CNC(=O)[N-]C#CC", "electron_affinity_kcal_per_mol": 62.3}